# Electron affinities of radicals, computed (isolated molecules, 298.15 K, from a machine-learned potential, ±2 kJ/mol)

{"radical": "[C]#CC1COC(C#C)C1", "anion": "[C-]#CC1COC(C#C)C1", "electron_affinity_kj_per_mol": 308.6}
{"radical": "[C]#CC1CC(C#C)CO1", "anion": "[C-]#CC1CC(C#C)CO1", "electron_affinity_kj_per_mol": 318.0}
{"radical": "C=CC1CC1[CH]C(C)=O", "anion": "C=CC1CC1[CH-]C(C)=O", "electron_affinity_kj_per_mol": 164.4}
{"radical": "[CH2]C(=O)CC1CC1C=C", "anion": "C=CC1CC1CC([CH2-])=O", "electron_affinity_kj_per_mol": 187.3}
{"radical": "O=C[CH]CC(=O)C1CO1", "anion": "O=C[CH-]CC(=O)C1CO1", "electron_affinity_kj_per_mol": 231.6}
{"radical": "O=CC[CH]C(=O)C1CO1", "anion": "O=CC[CH-]C(=O)C1CO1", "electron_affinity_kj_per_mol": 231.6}
{"radical": "O=CCCC(=O)[C]1CO1", "anion": "O=CCCC(=O)[C-]1CO1", "electron_affinity_kj_per_mol": 165.7}
{"radical": "[NH]S(=O)(=O)c1cnsn1", "anion": "[NH-]S(=O)(=O)c1cnsn1", "electron_affinity_kj_per_mol": 370.9}
{"radical": "NC(O)C[CH]C(=O)O", "anion": "NC(O)C[CH-]C(=O)O", "electron_affinity_kj_per_mol": 213.2}
{"radical": "NC(O)CCC([O])=O", "anion": "NC(O)CCC(=O)[O-]", "electron_affinity_kj_per_mol": 378.2}